## Calculated bond dissociation enthalpy by substituent (gas phase, 298.15 K, from a machine-learned potential, ±1.6 kJ/mol)

substituent: molecule, product, bond dissociation enthalpy (kJ/mol)
- H: CC(O)Cl, C[C](O)Cl + [H], 396
- isopropenyl: C=C(C)CC(O)Cl, C=C(C)C[C](O)Cl + [H], 397
- 4-cyanophenyl: N#Cc1ccc(CC(O)Cl)cc1, N#Cc1ccc(C[C](O)Cl)cc1 + [H], 398
- carboxy: O=C(O)CC(O)Cl, O=C(O)C[C](O)Cl + [H], 402
- hydroxymethyl: OCCC(O)Cl, OCC[C](O)Cl + [H], 402
- ethynyl: C#CCC(O)Cl, C#CC[C](O)Cl + [H], 404
- amino: NCC(O)Cl, NC[C](O)Cl + [H], 405
- mercapto: OC(Cl)CS, O[C](Cl)CS + [H], 406